## Proton affinities of OC1CCCCN1 (calculated, isolated molecules, 298.15 K, machine-learned potential, ±0.4 kcal/mol)

ion formed,atom,proton affinity (kcal/mol)
OC1CCCC[NH2+]1,N,224.9